# Isomers, computed (gas phase, 298.15 K)

## C9H15NO2 (±0.9 kJ/mol)

isomer	enthalpy above the lowest of these (kJ/mol)
CC(C)CC(=O)/C=C\CC(N)=O	0.0
CC(C)CC(=O)/C=C/CC(N)=O	8.2

## C14H10N4O3 (±4 kJ/mol)

isomer	enthalpy above the lowest of these (kJ/mol)
O=C(Cc1ccc2cccnc2c1)c1nn[nH]c1C(=O)O	0.0
COC(=O)c1ccc2ncc3nccnc3c2c1/C=N/O	141.0
O=C(Nc1cocc1/C=N/O)c1cc2ncccc2cn1	148.5
O=C(Nc1cccc([N+](=O)[O-])c1)c1ccc2nc[nH]c2c1	167.1
O=C(c1cccc2nnoc12)N(/C=N/O)c1ccccc1	291.6

## C8H17NO (±0.8 kJ/mol)

isomer	enthalpy above the lowest of these (kJ/mol)
CC[C@H]1CCC[C@@H](CO)N1	0.0
CC[C@H]1CCC[C@H](CO)N1	6.8

## C11H9FO4 (±1.1 kJ/mol)

isomer	enthalpy above the lowest of these (kJ/mol)
O=C(O)CC(=O)/C=C(\O)c1ccc(F)cc1	0.0
O=C(O)CC(=O)/C=C(/O)c1ccc(F)cc1	51.0

## C6H11NOS (±0.8 kJ/mol)

isomer	enthalpy above the lowest of these (kJ/mol)
C=C[C@H](S)N/C=C\OC	0.0
C=C[C@H](S)N/C=C/OC	13.0

## C12H17BrF3NO4 (±1.3 kJ/mol)

isomer	enthalpy above the lowest of these (kJ/mol)
O=[N+]([O-])[C@H]1C[C@H]2[C@@H](Br)C[C@H](CO)O[C@@H]2C[C@H](C(F)(F)F)C1	0.0
O=[N+]([O-])[C@H]1C[C@H]2[C@@H](Br)C[C@@H](CO)O[C@H]2C[C@H](C(F)(F)F)C1	2.8
O=[N+]([O-])[C@H]1C[C@H]2[C@@H](Br)C[C@@H](CO)O[C@@H]2C[C@@H](C(F)(F)F)C1	18.0
O=[N+]([O-])[C@H]1C[C@H]2[C@@H](Br)C[C@@H](CO)O[C@@H]2C[C@H](C(F)(F)F)C1	18.1